## Enthalpies of isomers (calculated, isolated molecules, 298.15 K, machine-learned potential, ±0.009 eV)

### C6H15N3O

| isomer | relative enthalpy (eV) |
| --- | --- |
| NC[C@H]1COCC[C@@H]1NN | 0.073 |
| NC[C@H]1COCC[C@H]1NN | 0.000 |

### C7H8F3NO2

| isomer | relative enthalpy (eV) |
| --- | --- |
| O=C1N[C@H](C2CC2)[C@@H]1OC(F)(F)F | 0.011 |
| O=C1N[C@H](C2CC2)[C@H]1OC(F)(F)F | 0.000 |